Calculated electron affinities of radicals (isolated molecules, 298.15 K, ±0.03 eV)

radical: anion | electron affinity (eV)
- [O]c1cc(C(=O)O)c(Cc2ccccc2)o1: O=C(O)c1cc([O-])oc1Cc1ccccc1 | 2.288
- [O]C(=O)c1cc(O)oc1Cc1ccccc1: O=C([O-])c1cc(O)oc1Cc1ccccc1 | 3.745
- [O]C(=O)c1cc([N+](=O)[O-])oc1Cl: O=C([O-])c1cc([N+](=O)[O-])oc1Cl | 4.331